Tautomers, calculated (gas phase, 298.15 K, ±0.4 kcal/mol)

| tautomer A | tautomer B | ΔH (A to B) (kcal/mol) | ΔG (A to B) (kcal/mol) |
| --- | --- | --- | --- |
| N#CC1=CCC(=N)S1 | N#Cc1ccc(N)s1 | -11.5 | -11.3 |
| N#CC1=CCC(=O)S1 | N#Cc1ccc(O)s1 | 1.9 | 2.1 |
| N=C(O)c1ccc(-c2ccccc2)s1 | NC(=O)c1ccc(-c2ccccc2)s1 | -11.3 | -11.6 |
| N=C(O)c1ccc(Br)s1 | NC(=O)c1ccc(Br)s1 | -11.5 | -11.9 |